Enthalpies of homolysis of CC(=O)Oc1ccc(C(F)(F)F)nn1 (calculated, gas phase, 298.15 K, from a machine-learned potential, ±0.6 kcal/mol):

bond	radicals formed	enthalpy of homolysis (kcal/mol)
C-O	C[C]=O (acetyl radical) + [O]c1ccc(C(F)(F)F)nn1	84.5
C-C	[CH3] (methyl radical) + O=[C]Oc1ccc(C(F)(F)F)nn1	94.1
C-H	[CH2]C(=O)Oc1ccc(C(F)(F)F)nn1 + [H] (hydrogen atom)	98.6
C-O	CC([O])=O + FC(F)(F)c1cc[c]nn1	99.4
C-C	CC(=O)Oc1cc[c]nn1 + F[C](F)F	104.4
C-H	CC(=O)Oc1[c]cc(C(F)(F)F)nn1 + [H] (hydrogen atom)	113.0
C-H	CC(=O)Oc1c[c]c(C(F)(F)F)nn1 + [H] (hydrogen atom)	113.4
C-F	CC(=O)Oc1ccc([C](F)F)nn1 + [F] (fluorine atom)	119.1